Calculated positions (Å) and forces (eV/Å, ±0.009), one bond to hydrogen stretched or pressed. Atoms in the order of the SMILES, hydrogens last

molecule                               bond    relaxed length (Å)  length (Å)  force on H, away from its neighbour (eV/Å)  energy above the relaxed shape (eV)
Cc1cccc(C(=O)O)c1                      C1–H13  1.088               1.001       3.735                                       0.149
C#CC/C=C/C=N\C(F)(F)F                  C3–H14  1.093               1.202       -2.567                                      0.156
C=CO[C@H](/C=C\C(=O)O)OC(F)(F)F        C4–H18  1.086               1.195       -2.735                                      0.165
C[S@](=O)[C@H]1C[C@H]1/C=C\S(C)(=O)=O  C8–H21  1.081               1.405       -4.746                                      1.038
CS[C@H](C)C#N                          C1–H8   1.088               0.957       6.444                                       0.370
CO/C=C/c1ccc(OC)cc1                    C1–H15  1.091               1.004       3.682                                       0.148

Cc1cccc(C(=O)O)c1:

Positions:
C1 -2.495 0.280 1.165
C2 -1.065 0.012 0.790
C3 -0.202 -0.640 1.673
C4 1.114 -0.913 1.322
C5 1.597 -0.538 0.075
C6 0.746 0.116 -0.813
C7 1.199 0.546 -2.158
O8 0.511 1.116 -2.968
O9 2.489 0.233 -2.405
C10 -0.574 0.388 -0.455
H11 -3.136 -0.545 0.852
H12 -2.862 1.185 0.686
H13 -2.594 0.384 2.156
H14 -0.567 -0.934 2.649
H15 1.765 -1.416 2.022
H16 2.618 -0.742 -0.209
H17 2.669 0.557 -3.296
H18 -1.206 0.901 -1.168

Forces:
C1 0.321 -0.368 -3.479
C2 0.019 -0.007 -0.090
C3 -0.036 0.029 -0.007
C4 0.004 0.004 -0.012
C5 0.026 -0.008 0.011
C6 -0.030 0.009 -0.014
C7 -0.031 0.037 -0.053
O8 0.040 -0.032 0.046
O9 -0.011 -0.006 0.021
C10 0.028 -0.009 0.001
H11 0.010 -0.002 -0.074
H12 0.007 -0.015 -0.068
H13 -0.355 0.388 3.698
H14 0.001 -0.010 0.012
H15 0.010 -0.009 0.011
H16 -0.008 -0.001 0.003
H17 0.002 0.007 -0.017
H18 0.003 -0.006 0.009

C#CC/C=C/C=N\C(F)(F)F:

Positions:
C1 -0.646 -3.015 0.701
C2 -1.360 -2.121 0.326
C3 -2.203 -1.020 -0.128
C4 -1.469 0.270 -0.348
C5 -0.159 0.462 -0.156
C6 0.409 1.778 -0.419
N7 1.617 2.185 -0.306
C8 2.599 1.269 0.141
F9 2.342 0.794 1.369
F10 2.731 0.211 -0.675
F11 3.779 1.870 0.194
H12 -0.021 -3.807 1.032
H13 -2.701 -1.302 -1.059
H14 -3.083 -0.834 0.669
H15 -2.080 1.097 -0.694
H16 0.469 -0.346 0.190
H17 -0.299 2.528 -0.765

Forces:
C1 0.019 -0.014 0.007
C2 -0.104 0.080 0.037
C3 -1.626 0.363 1.497
C4 -0.104 -0.029 0.071
C5 0.006 -0.018 0.015
C6 -0.019 -0.012 -0.017
N7 0.021 0.020 0.001
C8 -0.008 -0.016 -0.005
F9 0.004 -0.006 0.002
F10 -0.005 0.014 0.010
F11 0.003 0.002 0.000
H12 0.002 -0.005 -0.002
H13 -0.071 0.016 0.097
H14 1.876 -0.397 -1.707
H15 -0.003 0.000 -0.008
H16 0.001 0.003 0.001
H17 0.008 -0.001 0.003

C=CO[C@H](/C=C\C(=O)O)OC(F)(F)F:

Positions:
C1 -1.459 2.627 0.125
C2 -0.247 2.724 -0.410
O3 0.600 1.707 -0.770
C4 0.211 0.410 -0.484
C5 1.449 -0.422 -0.600
C6 1.901 -1.312 0.284
C7 1.234 -1.650 1.562
O8 0.203 -1.195 1.988
O9 1.948 -2.575 2.233
O10 -0.713 0.020 -1.527
C11 -1.611 -0.927 -1.218
F12 -2.401 -0.578 -0.197
F13 -1.044 -2.089 -0.878
F14 -2.371 -1.131 -2.278
H15 -1.975 3.543 0.365
H16 -1.959 1.695 0.326
H17 0.222 3.672 -0.623
H18 -0.323 0.319 0.581
H19 2.009 -0.246 -1.510
H20 2.817 -1.847 0.084
H21 1.463 -2.753 3.047

Forces:
C1 -0.006 0.001 0.006
C2 0.011 -0.003 -0.011
O3 -0.069 -0.080 0.062
C4 -1.139 -0.129 2.181
C5 -0.057 0.030 0.062
C6 0.003 -0.021 0.029
C7 0.030 0.001 -0.036
O8 -0.020 -0.035 0.081
O9 0.019 0.004 -0.034
O10 0.021 0.024 0.077
C11 0.021 -0.009 0.021
F12 -0.029 -0.004 -0.007
F13 -0.003 0.010 -0.012
F14 -0.002 0.001 0.001
H15 -0.005 0.007 0.002
H16 -0.003 0.008 -0.012
H17 0.002 0.005 -0.006
H18 1.246 0.196 -2.427
H19 -0.003 0.000 -0.008
H20 0.000 -0.002 0.000
H21 -0.018 -0.009 0.030

C[S@](=O)[C@H]1C[C@H]1/C=C\S(C)(=O)=O:

Positions:
C1 -3.779 -0.733 -1.672
S2 -1.998 -0.584 -1.837
O3 -1.464 -1.970 -1.809
C4 -1.741 0.108 -0.203
C5 -1.454 -0.823 0.925
C6 -0.363 0.102 0.427
C7 0.778 -0.486 -0.290
C8 2.030 -0.018 -0.376
S9 2.654 1.473 0.303
C10 3.590 0.920 1.695
O11 3.576 2.011 -0.654
O12 1.581 2.288 0.800
H13 -3.994 -1.362 -0.810
H14 -4.139 -1.201 -2.585
H15 -4.219 0.257 -1.562
H16 -2.334 0.997 -0.034
H17 -1.357 -1.865 0.648
H18 -1.893 -0.618 1.888
H19 -0.151 0.977 1.019
H20 0.569 -1.410 -0.817
H21 3.006 -0.712 -1.111
H22 4.351 0.221 1.357
H23 4.053 1.810 2.115
H24 2.919 0.459 2.415

Forces:
C1 -0.012 -0.003 0.010
S2 0.009 -0.026 -0.006
O3 -0.003 0.018 -0.001
C4 0.020 -0.006 0.014
C5 0.013 -0.007 -0.034
C6 -0.012 0.071 0.043
C7 0.238 -0.182 -0.194
C8 2.839 -2.135 -2.181
S9 0.338 -0.050 -0.188
C10 -0.021 -0.029 0.022
O11 -0.054 0.039 0.065
O12 -0.035 -0.062 -0.028
H13 0.003 0.011 -0.011
H14 0.005 -0.005 0.003
H15 0.001 -0.005 0.000
H16 -0.007 0.012 0.002
H17 0.003 0.004 0.001
H18 -0.008 0.003 0.020
H19 -0.012 -0.015 -0.006
H20 -0.017 -0.003 0.002
H21 -3.284 2.353 2.491
H22 -0.012 0.006 -0.005
H23 -0.005 0.004 -0.005
H24 0.012 0.004 -0.013

CS[C@H](C)C#N:

Positions:
C1 -0.613 0.835 -1.936
S2 0.803 0.730 -0.831
C3 0.006 -0.046 0.605
C4 1.049 -0.242 1.701
C5 -0.609 -1.316 0.220
N6 -1.109 -2.308 -0.104
H7 -0.255 1.302 -2.851
H8 -0.949 -0.038 -2.138
H9 -1.398 1.452 -1.505
H10 -0.788 0.614 0.957
H11 1.843 -0.899 1.355
H12 1.478 0.720 1.973
H13 0.587 -0.685 2.581

Forces:
C1 2.098 5.709 1.264
S2 0.054 0.023 0.032
C3 0.003 0.014 0.005
C4 0.001 -0.008 0.014
C5 -0.032 -0.034 -0.012
N6 0.018 0.025 0.008
H7 0.018 0.082 0.041
H8 -2.215 -5.903 -1.331
H9 0.054 0.085 -0.001
H10 0.002 0.001 -0.003
H11 -0.003 0.007 0.000
H12 -0.004 -0.004 -0.009
H13 0.007 0.002 -0.008

CO/C=C/c1ccc(OC)cc1:

Positions:
C1 2.481 -1.645 -3.628
O2 3.075 -1.133 -2.450
C3 2.218 -0.720 -1.489
C4 0.879 -0.758 -1.520
C5 0.033 -0.267 -0.425
C6 0.443 0.715 0.474
C7 -0.374 1.142 1.518
C8 -1.644 0.592 1.668
O9 -2.526 0.940 2.644
C10 -2.098 1.916 3.571
C11 -2.084 -0.376 0.764
C12 -1.257 -0.792 -0.262
H13 3.297 -1.899 -4.295
H14 1.839 -0.896 -4.095
H15 1.939 -2.466 -3.428
H16 2.763 -0.339 -0.637
H17 0.366 -1.195 -2.364
H18 1.413 1.180 0.355
H19 -0.015 1.908 2.188
H20 -1.209 1.585 4.112
H21 -1.887 2.866 3.077
H22 -2.917 2.046 4.270
H23 -3.076 -0.787 0.886
H24 -1.610 -1.549 -0.951

Forces:
C1 1.836 2.838 -0.773
O2 0.065 0.066 0.072
C3 0.004 -0.014 -0.016
C4 0.004 0.009 0.024
C5 -0.024 -0.007 -0.006
C6 0.039 0.015 -0.009
C7 -0.002 -0.002 0.003
C8 0.005 -0.011 -0.022
O9 -0.006 0.006 0.015
C10 0.002 -0.010 0.009
C11 -0.031 0.016 0.032
C12 0.025 -0.007 -0.019
H13 0.031 0.061 -0.021
H14 0.051 0.058 -0.031
H15 -1.979 -3.009 0.765
H16 0.003 0.001 0.001
H17 -0.012 -0.010 -0.015
H18 -0.018 -0.006 0.004
H19 -0.003 -0.003 -0.003
H20 -0.009 0.004 -0.007
H21 0.002 -0.001 -0.002
H22 0.001 0.000 -0.004
H23 0.011 0.003 -0.002
H24 0.002 0.002 0.002